**Bonds broken and formed, calculated (gas phase, 298.15 K, bond dissociation enthalpies in kcal/mol, ±0.6 kcal/mol)**

[N-]=[N+]=Nc1cccc(CC=O)c1 + ammonia (N) → [N-]=[N+]=Nc1cccc(CN)c1 + formaldehyde (C=O): ΔH 16.4 kcal/mol
  broken: C-C in [N-]=[N+]=Nc1cccc(CC=O)c1 70.8, N-H in ammonia (N) 107.2
  formed: C-N in [N-]=[N+]=Nc1cccc(CN)c1 73.5, C-H in formaldehyde (C=O) 88.1